**Geometry and vibrations (calculated, isolated molecules, Å, at the energy minimum)**

N#Cc1ccc(-c2cc(CO)[nH]n2)cc1, C11H9N3O:

24
C11H9N3O
C 2.684 1.568 -2.070
C 1.386 1.633 -2.583
C -1.859 -1.054 1.643
N -2.561 -0.640 0.564
C -0.569 -0.071 0.135
H -3.024 -0.986 3.429
H -0.675 1.148 -2.250
C 0.331 1.101 -1.862
C 2.915 0.968 -0.832
H 2.040 -0.024 0.842
H -3.163 -3.317 1.877
C -0.551 -0.701 1.403
H -1.785 -2.238 3.400
O -3.566 -2.598 2.368
C -2.533 -1.723 2.795
N 4.665 2.567 -3.410
H 0.287 -0.876 2.053
H 3.920 0.921 -0.438
H 1.216 2.101 -3.541
C 0.552 0.496 -0.621
C 3.779 2.120 -2.812
C 1.852 0.438 -0.117
N -1.803 -0.049 -0.370
H -3.540 -0.784 0.396

Harmonic vibrations (cm^-1): 15, 35, 60, 88, 127, 164, 193, 256, 267, 312, 358, 404, 407, 470, 496, 554, 555, 561, 588, 654, 670, 706, 740, 748, 792, 809, 849, 867, 968, 975, 979, 998, 1037, 1039, 1064, 1088, 1129, 1184, 1199, 1202, 1222, 1233, 1305, 1315, 1335, 1365, 1409, 1417, 1461, 1480, 1495, 1515, 1568, 1604, 1623, 1664, 2279, 3050, 3104, 3195, 3204, 3212, 3220, 3265, 3668, 3833
Zero-point energy: 482.4 kJ/mol
Entropy at 298.15 K (vibrations below 60 cm^-1 counted as 60): 473.8 J/(mol K)
Rotational constants (GHz): 2.968, 0.226, 0.212

CN(C)[C@H]1CCC[C@H](c2ccccc2)O1, C13H19NO:

34
C13H19NO
H -2.221 0.190 -1.965
C -0.045 -2.879 0.495
C 3.911 2.543 -0.058
C -2.424 -2.791 0.488
C -1.144 -1.216 -0.817
H 4.856 3.063 -0.122
C -2.339 -0.288 -0.990
C 3.328 2.302 1.181
H -0.948 2.216 0.926
H -2.584 -3.419 -0.403
H -3.271 -0.850 -1.023
C -1.015 1.505 0.101
H -0.005 -3.598 -0.337
C -2.354 0.776 0.099
H 3.819 2.633 2.085
N -1.206 -2.004 0.406
H 3.727 2.281 -2.180
H -0.892 2.066 -0.829
H -3.292 -2.150 0.621
H 1.669 1.427 2.225
H -1.055 -1.878 -1.692
H -0.090 -3.435 1.430
C 2.116 1.624 1.258
H -3.170 1.479 -0.068
H -2.517 0.306 1.071
C 3.275 2.102 -1.215
H 0.867 -2.289 0.479
C 2.062 1.428 -1.136
H 0.067 -0.005 1.173
C 1.473 1.185 0.104
O 0.053 -0.461 -0.837
H -2.358 -3.447 1.354
C 0.135 0.508 0.209
H 1.572 1.074 -2.031

Harmonic vibrations (cm^-1): 18, 54, 65, 106, 127, 171, 226, 234, 268, 273, 307, 344, 358, 409, 414, 447, 461, 504, 539, 563, 622, 627, 690, 710, 767, 808, 848, 860, 878, 894, 925, 928, 954, 989, 1005, 1008, 1020, 1026, 1050, 1062, 1070, 1080, 1100, 1118, 1125, 1143, 1172, 1178, 1195, 1202, 1230, 1240, 1261, 1285, 1312, 1317, 1340, 1354, 1366, 1377, 1383, 1393, 1401, 1404, 1441, 1472, 1480, 1486, 1488, 1495, 1499, 1505, 1516, 1525, 1534, 1634, 1656, 2939, 2944, 2949, 3022, 3032, 3042, 3052, 3084, 3088, 3091, 3093, 3107, 3135, 3149, 3166, 3180, 3190, 3202, 3208
Zero-point energy: 789.6 kJ/mol
Entropy at 298.15 K (vibrations below 60 cm^-1 counted as 60): 486.4 J/(mol K)
Rotational constants (GHz): 1.300, 0.340, 0.316

CCC(=O)O/N=C/c1ccc(C)cc1, C11H13NO2:

27
C11H13NO2
C 0.774 0.299 0.098
H -0.988 6.705 -0.480
C -0.871 3.264 -0.295
H -1.905 5.551 -1.456
H 1.246 -5.936 0.012
H 0.180 4.814 0.676
C 0.329 -5.451 0.341
C 1.673 -3.321 0.401
H -1.654 -3.644 -0.078
H 1.762 0.734 0.227
H 0.450 4.730 -1.043
H 0.140 -5.762 1.370
O 0.168 2.391 -0.095
O -2.010 2.945 -0.452
H 2.565 -3.915 0.555
C -1.413 5.703 -0.498
H 2.733 -1.457 0.466
H -2.174 5.634 0.275
C -0.606 -1.784 -0.007
C -0.326 4.668 -0.279
C 1.769 -1.936 0.350
C -0.692 -3.165 0.046
C 0.633 -1.155 0.147
H -1.488 -1.181 -0.169
C 0.443 -3.956 0.253
H -0.493 -5.818 -0.270
N -0.248 1.042 -0.093

Harmonic vibrations (cm^-1): 17, 23, 40, 46, 58, 91, 153, 169, 210, 240, 241, 280, 344, 378, 414, 437, 476, 522, 572, 602, 648, 680, 725, 783, 811, 830, 857, 857, 934, 960, 962, 984, 998, 1011, 1030, 1040, 1064, 1104, 1115, 1132, 1165, 1199, 1240, 1244, 1291, 1324, 1342, 1374, 1389, 1418, 1426, 1440, 1473, 1497, 1500, 1503, 1511, 1555, 1613, 1663, 1670, 1843, 3040, 3057, 3058, 3095, 3107, 3120, 3130, 3137, 3142, 3171, 3178, 3188, 3207
Zero-point energy: 575.1 kJ/mol
Entropy at 298.15 K (vibrations below 60 cm^-1 counted as 60): 508.8 J/(mol K)
Rotational constants (GHz): 3.117, 0.219, 0.206

c1cnc(Cc2c(NCN3CCCC3)ccc3ccnnc23)cn1, C18H20N6:

44
C18H20N6
H -0.161 -1.578 2.807
H -2.720 0.222 -3.806
N -0.752 -2.072 -2.358
C -1.767 2.010 -1.018
C -1.640 -1.081 -2.475
H 2.336 -0.430 0.214
C -1.360 0.679 -0.736
H 3.022 -0.088 4.564
H -2.215 -1.257 -0.443
C 1.423 -1.554 4.342
H 0.838 -0.784 4.840
H 3.706 -0.236 2.275
N 0.262 -0.817 0.212
C 2.881 -1.080 4.140
H 3.468 -1.994 2.257
C -0.186 0.469 -0.025
C -1.023 3.112 -0.530
C -2.008 -0.590 -3.734
H 1.358 -2.461 4.940
C 3.053 -1.038 2.620
H 0.697 3.703 0.639
H 1.093 -2.816 2.602
C 1.592 -1.069 0.704
H -0.064 -1.505 -0.454
H 3.606 -1.745 4.603
C 0.135 2.866 0.245
C -0.250 -2.564 -3.495
H 1.830 -2.113 0.447
C -2.641 4.462 -1.624
H -3.208 -0.134 -1.391
H 0.468 -3.369 -3.408
N -3.310 3.376 -2.079
H -0.211 -2.487 -5.644
C -0.626 -2.074 -4.735
N -1.510 -1.080 -4.865
N -2.886 2.179 -1.783
C -2.195 -0.483 -1.213
C 0.540 1.585 0.490
H -0.997 5.274 -0.515
C 0.900 -1.778 2.924
C -1.506 4.383 -0.856
H 1.405 1.399 1.107
H -3.071 5.408 -1.917
N 1.694 -0.849 2.128

Harmonic vibrations (cm^-1): 21, 34, 35, 49, 52, 70, 92, 95, 129, 157, 185, 203, 210, 231, 258, 308, 334, 386, 395, 410, 415, 438, 456, 486, 518, 532, 554, 571, 607, 625, 635, 646, 660, 688, 710, 743, 758, 783, 788, 811, 823, 844, 865, 873, 877, 882, 908, 913, 918, 972, 974, 978, 983, 985, 990, 992, 1039, 1059, 1067, 1075, 1078, 1095, 1122, 1127, 1133, 1165, 1186, 1196, 1197, 1202, 1213, 1232, 1233, 1248, 1266, 1278, 1279, 1283, 1302, 1316, 1328, 1331, 1336, 1345, 1356, 1372, 1389, 1415, 1432, 1435, 1457, 1471, 1482, 1494, 1508, 1510, 1512, 1514, 1533, 1538, 1552, 1578, 1615, 1627, 1630, 1666, 2917, 2923, 2946, 3008, 3057, 3070, 3077, 3084, 3110, 3119, 3132, 3135, 3178, 3181, 3182, 3183, 3196, 3211, 3218, 3510
Zero-point energy: 957.7 kJ/mol
Entropy at 298.15 K (vibrations below 60 cm^-1 counted as 60): 610.3 J/(mol K)
Rotational constants (GHz): 0.304, 0.168, 0.117